Conformers of CO[C@@H]1CCC[C@H]1C(F)(F)S(C)(=O)=O, computed (isolated molecules, atoms numbered as in the SMILES, hydrogens last, ±0.1 kcal/mol):

{"conformer": "1", "shape": "C1-O2-C3-C4 -168°; C6-C7-C8-F9 -50°; C7-C8-S11-C12 173°", "delta_e_kcal_per_mol": 0.00}
{"conformer": "2", "shape": "C1-O2-C3-C4 -170°; C6-C7-C8-F9 58°; C7-C8-S11-C12 -172°", "delta_e_kcal_per_mol": 0.41}
{"conformer": "3", "shape": "C1-O2-C3-C4 -86°; C6-C7-C8-F9 66°; C7-C8-S11-C12 176°", "delta_e_kcal_per_mol": 0.53}
{"conformer": "4", "shape": "C1-O2-C3-C4 -83°; C6-C7-C8-F9 -61°; C7-C8-S11-C12 52°", "delta_e_kcal_per_mol": 1.51}
{"conformer": "5", "shape": "C1-O2-C3-C4 -71°; C6-C7-C8-F9 51°; C7-C8-S11-C12 -170°", "delta_e_kcal_per_mol": 1.68}